Conformers, computed (isolated molecules, atoms numbered as in the SMILES, hydrogens last, machine-learned potential, ±0.1 kcal/mol)

**COC(=O)COCOCc1ccc(C#N)cc1**

conformer: shape | ΔE (kcal/mol)
1: C1-O2-C3-O4 -1°; O2-C3-C5-O6 -151°; C3-C5-O6-C7 85°; C5-O6-C7-O8 -63°; O6-C7-O8-C9 -74° | 0.00
2: C1-O2-C3-O4 1°; O2-C3-C5-O6 170°; C3-C5-O6-C7 -168°; C5-O6-C7-O8 66°; O6-C7-O8-C9 61° | 0.85
3: C1-O2-C3-O4 -1°; O2-C3-C5-O6 173°; C3-C5-O6-C7 76°; C5-O6-C7-O8 67°; O6-C7-O8-C9 65° | 1.25
4: C1-O2-C3-O4 1°; O2-C3-C5-O6 -179°; C3-C5-O6-C7 80°; C5-O6-C7-O8 -165°; O6-C7-O8-C9 75° | 2.17
5: C1-O2-C3-O4 0°; O2-C3-C5-O6 -38°; C3-C5-O6-C7 136°; C5-O6-C7-O8 -68°; O6-C7-O8-C9 -66° | 3.14

**O=C(O[C@@H](F)C(=O)O)c1c2cc(O)ccc2nc2nn[nH]c12**

1: O1-C2-O3-C4 -7°; C2-O3-C4-F5 90°; O3-C4-C6-O7 6°; C4-C6-O8-H24 179°; O1-C2-C9-C10 -16°; hydrogen bond N21-H···O7 2.12 Å | 0.00
2: O1-C2-O3-C4 -2°; C2-O3-C4-F5 85°; O3-C4-C6-O7 4°; C4-C6-O8-H24 179°; O1-C2-C9-C10 172° | 0.63
3: O1-C2-O3-C4 -2°; C2-O3-C4-F5 173°; O3-C4-C6-O7 -18°; C4-C6-O8-H24 177°; O1-C2-C9-C10 -2° | 1.78
4: O1-C2-O3-C4 -9°; C2-O3-C4-F5 84°; O3-C4-C6-O7 48°; C4-C6-O8-H24 6°; O1-C2-C9-C10 163° | 2.21
5: O1-C2-O3-C4 0°; C2-O3-C4-F5 178°; O3-C4-C6-O7 154°; C4-C6-O8-H24 -178°; O1-C2-C9-C10 -1° | 2.33

**CC(C)(C)[C@@]1(Cl)Cc2sc(OC(F)(F)F)c(CN)c2[C@@]1(C)F**

1: C1-C2-C5-Cl6 -170°; S9-C10-O11-C12 89°; C10-O11-C12-F13 179°; C10-C16-C17-N18 110°; C16-C17-N18-H36 52° | 0.00
2: C1-C2-C5-Cl6 -170°; S9-C10-O11-C12 -88°; C10-O11-C12-F13 -58°; C10-C16-C17-N18 113°; C16-C17-N18-H36 52° | 0.35
3: C1-C2-C5-Cl6 -169°; S9-C10-O11-C12 90°; C10-O11-C12-F13 58°; C10-C16-C17-N18 121°; C16-C17-N18-H36 -60° | 0.89
4: C1-C2-C5-Cl6 54°; S9-C10-O11-C12 82°; C10-O11-C12-F13 176°; C10-C16-C17-N18 -74°; C16-C17-N18-H36 60° | 2.26
5: C1-C2-C5-Cl6 177°; S9-C10-O11-C12 -82°; C10-O11-C12-F13 -176°; C10-C16-C17-N18 87°; C16-C17-N18-H36 -70° | 2.93

**O=C(/C=C/[N+](=O)[O-])CO**

1: O1-C2-C3-C4 1°; C3-C4-N5-O6 180°; O1-C2-C8-O9 0°; C2-C8-O9-H14 0°; hydrogen bond O9-H···O1 2.06 Å | 0.00
2: O1-C2-C3-C4 180°; C3-C4-N5-O6 0°; O1-C2-C8-O9 0°; C2-C8-O9-H14 0°; hydrogen bond O9-H···O1 2.03 Å | 0.72
3: O1-C2-C3-C4 0°; C3-C4-N5-O6 0°; O1-C2-C8-O9 180°; C2-C8-O9-H14 -179° | 3.04
4: O1-C2-C3-C4 5°; C3-C4-N5-O6 0°; O1-C2-C8-O9 -151°; C2-C8-O9-H14 79° | 3.25
5: O1-C2-C3-C4 178°; C3-C4-N5-O6 -4°; O1-C2-C8-O9 134°; C2-C8-O9-H14 -75° | 3.60

**O=C(/C=C\[N+](=O)[O-])CO**

1: O1-C2-C3-C4 101°; C3-C4-N5-O6 180°; O1-C2-C8-O9 -3°; C2-C8-O9-H14 0°; hydrogen bond O9-H···O1 2.06 Å | 0.00
2: O1-C2-C3-C4 101°; C3-C4-N5-O6 -173°; O1-C2-C8-O9 -172°; C2-C8-O9-H14 75°; hydrogen bond O9-H···O7 2.22 Å | 0.57

**C=CCc1ccn[nH]1**

1: C1-C2-C3-C4 117°; C2-C3-C4-C5 139° | 0.00
2: C1-C2-C3-C4 -4°; C2-C3-C4-C5 103° | 0.49
3: C1-C2-C3-C4 -121°; C2-C3-C4-C5 75° | 1.34